# Reaction enthalpies from bond strengths (calculated, gas phase, 298.15 K, bond dissociation enthalpies in kcal/mol, machine-learned potential, ±0.6 kcal/mol)

Oc1cc(-c2ccco2)ccn1 + methane, C → 2-methylfuran, Cc1ccco1 + 2-hydroxypyridine, Oc1ccccn1
Broken: C-C in Oc1cc(-c2ccco2)ccn1 127.8, C-H in methane, C 104.7
Formed: C-C in 2-methylfuran, Cc1ccco1 112.9, C-H in 2-hydroxypyridine, Oc1ccccn1 112.5
ΔH = 232.5 - 225.4 = 7.1 kcal/mol